## Computed isomers (gas phase, 298.15 K)

### C9H16F2O (±0.9 kJ/mol)

{"isomer": "O[C@@H]1CCCC[C@H](C(F)F)CC1", "delta_h_relative_to_the_lowest_isomer_listed_kj_per_mol": 2.3}
{"isomer": "O[C@@H]1CCCC[C@@H](C(F)F)CC1", "delta_h_relative_to_the_lowest_isomer_listed_kj_per_mol": 0.0}

### C7H13NOS (±0.8 kJ/mol)

{"isomer": "C=C[C@@H](O/C=C/S)N(C)C", "delta_h_relative_to_the_lowest_isomer_listed_kj_per_mol": 9.1}
{"isomer": "C=C[C@@H](O/C=C\\S)N(C)C", "delta_h_relative_to_the_lowest_isomer_listed_kj_per_mol": 0.0}

### C9H16O2S (±0.9 kJ/mol)

{"isomer": "COC(=O)[C@@H]1CCC[C@@H](SC)C1", "delta_h_relative_to_the_lowest_isomer_listed_kj_per_mol": 0.2}
{"isomer": "COC(=O)[C@@H]1CCC[C@H](SC)C1", "delta_h_relative_to_the_lowest_isomer_listed_kj_per_mol": 0.0}

### C15H11N3OS (±4 kJ/mol)

{"isomer": "C(=N\\c1ccccn1)/c1cc2c(c3nscc13)OCC2", "delta_h_relative_to_the_lowest_isomer_listed_kj_per_mol": 76.1}
{"isomer": "C=CN(C(=O)c1ccccc1)c1cnc2csnc2c1", "delta_h_relative_to_the_lowest_isomer_listed_kj_per_mol": 75.6}
{"isomer": "C=Cc1cccc(NC(=O)c2cnc3ncsc3c2)c1", "delta_h_relative_to_the_lowest_isomer_listed_kj_per_mol": 0.0}

### C6H7N3 (±1.7 kJ/mol)

{"isomer": "N#CCc1ccc(N)[nH]1", "delta_h_relative_to_the_lowest_isomer_listed_kj_per_mol": 28.7}
{"isomer": "C=Cc1nccc(N)n1", "delta_h_relative_to_the_lowest_isomer_listed_kj_per_mol": 0.0}

### C6H10OS (±0.8 kJ/mol)

{"isomer": "CC[C@@H](C=O)/C=C/S", "delta_h_relative_to_the_lowest_isomer_listed_kj_per_mol": 3.8}
{"isomer": "CC[C@@H](C=O)/C=C\\S", "delta_h_relative_to_the_lowest_isomer_listed_kj_per_mol": 0.0}